## Tautomeric equilibria (calculated, isolated molecules, 298.15 K, ±0.5 to 0.9 kcal/mol)

tautomer A                             tautomer B                                  ΔH (A to B) (kcal/mol)  ΔG (A to B) (kcal/mol)  B at equilibrium (%)
C=CC(O)CC(=O)CCCO                      C=CC(O)C=C(O)CCCO                           11.5                    11.4                    <1
C=CC(O)CC(=O)CCCO                      C=CC(O)CC(O)=CCCO                           9.0                     9.5                     <1
CC(C)(C)CC(=O)NCCN                     CC(C)(C)C=C(O)NCCN                          26.1                    26.9                    <1
CC(C)(C)CC(=O)NCCN                     CC(C)(C)CC(O)=NCCN                          12.1                    13.0                    <1
CC(=O)Nc1[nH]nnc1C(=O)Nc1cccc2nnccc12  C=C(O)Nc1nn[nH]c1C(O)=Nc1cccc2nnccc12       40.4                    40.9                    <1
CC(=O)Nc1[nH]nnc1C(=O)Nc1cccc2nnccc12  C=C(O)Nc1nn[nH]c1C(=O)Nc1cccc2nnccc12       31.0                    31.5                    <1
CC(=O)Nc1[nH]nnc1C(=O)Nc1cccc2nnccc12  CC(=O)Nc1nn[nH]c1C(=O)N=c1cccc2[nH]nccc1-2  25.6                    26.0                    <1
CC(=O)Nc1[nH]nnc1C(=O)Nc1cccc2nnccc12  CC(=O)Nc1nn[nH]c1C(O)=Nc1cccc2nnccc12       16.7                    17.0                    <1
NC1CCC(C(=O)O)CC1                      NC1CCC(=C(O)O)CC1                           26.0                    25.3                    <1